Enthalpies of isomers (calculated, gas phase, 298.15 K)

C9H13NO3 (±0.2 kcal/mol):

| isomer | ΔH relative to the lowest isomer listed (kcal/mol) |
| --- | --- |
| C=CCCOC(=O)/C=C\NC(C)=O | 0.0 |
| C=CCCOC(=O)/C=C/NC(C)=O | 5.4 |

C7H6N4O4 (±0.2 kcal/mol):

| isomer | ΔH relative to the lowest isomer listed (kcal/mol) |
| --- | --- |
| NC(=O)c1cc(C(=O)O/C=N/O)ncn1 | 1.3 |
| NC(=O)c1cc(C(=O)O/C=N\O)ncn1 | 0.0 |

C3H8ClNO2Si (±0.4 kcal/mol):

| isomer | ΔH relative to the lowest isomer listed (kcal/mol) |
| --- | --- |
| CC(=O)N[SiH2]OCCl | 9.7 |
| CC(=O)NCO[SiH2]Cl | 0.0 |
| NC(=O)CO[SiH2]CCl | 29.6 |

C11H12O3S (±0.2 kcal/mol):

| isomer | ΔH relative to the lowest isomer listed (kcal/mol) |
| --- | --- |
| COc1ccc([C@H](O)/C=C/C(=O)S)cc1 | 0.0 |
| COc1ccc([C@H](O)/C=C\C(=O)S)cc1 | 1.5 |

C8H10B2O4 (±0.2 kcal/mol):

| isomer | ΔH relative to the lowest isomer listed (kcal/mol) |
| --- | --- |
| OB(O)/C=C/c1cccc(B(O)O)c1 | 0.0 |
| OB(O)/C=C\c1cccc(B(O)O)c1 | 1.9 |

C10H12FN3O3S (±0.3 kcal/mol):

| isomer | ΔH relative to the lowest isomer listed (kcal/mol) |
| --- | --- |
| C#C[C@H]1S[C@]2(C(=O)O)[C@H]([C@H]1/C=N/O)[C@H](F)N[C@@H]2N | 2.2 |
| C#C[C@H]1S[C@]2(C(=O)O)[C@@H]([C@@H]1/C=N\O)[C@@H](F)N[C@H]2N | 14.4 |
| C#C[C@H]1S[C@@]2(C(=O)O)[C@H]([C@H]1/C=N/O)[C@@H](F)N[C@H]2N | 14.9 |
| C#C[C@H]1S[C@]2(C(=O)O)[C@H]([C@@H]1/C=N\O)[C@H](F)N[C@H]2N | 0.0 |

C9H14N2O (±0.2 kcal/mol):

| isomer | ΔH relative to the lowest isomer listed (kcal/mol) |
| --- | --- |
| C=C[C@H](OC/C=C\C#N)N(C)C | 1.2 |
| C=C[C@H](OC/C=C/C#N)N(C)C | 0.0 |

C10H17NO (±0.5 kcal/mol):

| isomer | ΔH relative to the lowest isomer listed (kcal/mol) |
| --- | --- |
| C=C[C@H]1C[C@H](N(C)C)CCC1=O | 0.0 |
| C=CCC/C(=N\CC1CC1)OC | 25.0 |